# Reaction energies, computed (isolated molecules, 298.15 K, machine-learned potential, ±0.04 eV)

reaction,type,ΔH (eV)
O=C1OCC(c2ccccc2)C1CO + O[N+](=O)[O-] ⇌ O=C1OCC(c2ccc([N+](=O)[O-])cc2)C1CO + O,nitration of the aromatic ring with nitric acid,-1.288